Calculated conformers (gas phase, atoms numbered as in the SMILES, hydrogens last, machine-learned potential, ±0.1 kcal/mol)

CC(=O)[C@@H](C)C=O

| conformer | shape | ΔE (kcal/mol) |
| --- | --- | --- |
| 1 | C1-C2-C4-C5 160°; C2-C4-C6-O7 89° | 0.00 |
| 2 | C1-C2-C4-C5 -28°; C2-C4-C6-O7 -122° | 0.48 |
| 3 | C1-C2-C4-C5 59°; C2-C4-C6-O7 -131° | 1.03 |
| 4 | C1-C2-C4-C5 -51°; C2-C4-C6-O7 -5° | 1.60 |

CC(=O)[C@@H](C=O)CB(O)O

| conformer | shape | ΔE (kcal/mol) |
| --- | --- | --- |
| 1 | C1-C2-C4-C5 179°; C2-C4-C5-O6 120°; C2-C4-C7-B8 -54°; C4-C7-B8-O9 113°; C7-B8-O9-H18 -180°; hydrogen bond O10-H···O6 1.94 Å | 0.00 |
| 2 | C1-C2-C4-C5 76°; C2-C4-C5-O6 -87°; C2-C4-C7-B8 58°; C4-C7-B8-O9 -157°; C7-B8-O9-H18 6° | 1.12 |
| 3 | C1-C2-C4-C5 -163°; C2-C4-C5-O6 125°; C2-C4-C7-B8 -69°; C4-C7-B8-O9 43°; C7-B8-O9-H18 -178° | 2.14 |

CC(=O)[C@@H](C=O)CC#N

| conformer | shape | ΔE (kcal/mol) |
| --- | --- | --- |
| 1 | C1-C2-C4-C5 75°; C2-C4-C5-O6 -73°; C2-C4-C7-C8 179° | 0.00 |
| 2 | C1-C2-C4-C5 -106°; C2-C4-C5-O6 127°; C2-C4-C7-C8 64° | 0.11 |
| 3 | C1-C2-C4-C5 141°; C2-C4-C5-O6 135°; C2-C4-C7-C8 65° | 0.21 |
| 4 | C1-C2-C4-C5 79°; C2-C4-C5-O6 -10°; C2-C4-C7-C8 71° | 1.18 |
| 5 | C1-C2-C4-C5 44°; C2-C4-C5-O6 -87°; C2-C4-C7-C8 -69° | 1.29 |

CC(=O)[C@@H](C=O)CCC(=O)O

| conformer | shape | ΔE (kcal/mol) |
| --- | --- | --- |
| 1 | C1-C2-C4-C5 71°; C2-C4-C5-O6 0°; C2-C4-C7-C8 68°; C4-C7-C8-C9 68°; C7-C8-C9-O10 2° | 0.00 |
| 2 | C1-C2-C4-C5 141°; C2-C4-C5-O6 -150°; C2-C4-C7-C8 166°; C4-C7-C8-C9 -71°; C7-C8-C9-O10 -5° | 0.38 |
| 3 | C1-C2-C4-C5 54°; C2-C4-C5-O6 23°; C2-C4-C7-C8 -71°; C4-C7-C8-C9 -82°; C7-C8-C9-O10 -6° | 0.95 |
| 4 | C1-C2-C4-C5 79°; C2-C4-C5-O6 -84°; C2-C4-C7-C8 67°; C4-C7-C8-C9 176°; C7-C8-C9-O10 -3° | 0.98 |
| 5 | C1-C2-C4-C5 79°; C2-C4-C5-O6 -91°; C2-C4-C7-C8 154°; C4-C7-C8-C9 68°; C7-C8-C9-O10 8° | 0.98 |

CC(=O)[C@@H](C=O)Cc1cccs1

| conformer | shape | ΔE (kcal/mol) |
| --- | --- | --- |
| 1 | C1-C2-C4-C5 129°; C2-C4-C5-O6 -137°; C2-C4-C7-C8 58°; C4-C7-C8-C9 -100° | 0.00 |
| 2 | C1-C2-C4-C5 127°; C2-C4-C5-O6 -137°; C2-C4-C7-C8 63°; C4-C7-C8-C9 82° | 0.65 |
| 3 | C1-C2-C4-C5 80°; C2-C4-C5-O6 -7°; C2-C4-C7-C8 71°; C4-C7-C8-C9 -90° | 0.78 |
| 4 | C1-C2-C4-C5 78°; C2-C4-C5-O6 -85°; C2-C4-C7-C8 175°; C4-C7-C8-C9 -85° | 1.04 |
| 5 | C1-C2-C4-C5 70°; C2-C4-C5-O6 2°; C2-C4-C7-C8 175°; C4-C7-C8-C9 115° | 1.40 |

CC(=O)C[C@@H](C#N)C=O

| conformer | shape | ΔE (kcal/mol) |
| --- | --- | --- |
| 1 | C1-C2-C4-C5 158°; C2-C4-C5-C6 167°; C4-C5-C8-O9 4° | 0.00 |
| 2 | C1-C2-C4-C5 171°; C2-C4-C5-C6 -66°; C4-C5-C8-O9 51° | 0.61 |
| 3 | C1-C2-C4-C5 -166°; C2-C4-C5-C6 79°; C4-C5-C8-O9 17° | 1.24 |